# Calculated conformers (isolated molecules, atoms numbered as in the SMILES, hydrogens last, machine-learned potential, ±0.1 kcal/mol)

## CC(=O)O/C=C/C=C/C=C\C1CCC1

| conformer | shape | relative energy (kcal/mol) |
| --- | --- | --- |
| 1 | C1-C2-O4-C5 179°; C2-O4-C5-C6 178°; C5-C6-C7-C8 179°; C7-C8-C9-C10 179°; C9-C10-C11-C12 128° | 0.00 |
| 2 | C1-C2-O4-C5 180°; C2-O4-C5-C6 180°; C5-C6-C7-C8 180°; C7-C8-C9-C10 -180°; C9-C10-C11-C12 179° | 1.79 |
| 3 | C1-C2-O4-C5 -180°; C2-O4-C5-C6 -179°; C5-C6-C7-C8 30°; C7-C8-C9-C10 179°; C9-C10-C11-C12 129° | 3.05 |
| 4 | C1-C2-O4-C5 179°; C2-O4-C5-C6 180°; C5-C6-C7-C8 29°; C7-C8-C9-C10 178°; C9-C10-C11-C12 134° | 3.08 |
| 5 | C1-C2-O4-C5 -179°; C2-O4-C5-C6 -6°; C5-C6-C7-C8 180°; C7-C8-C9-C10 179°; C9-C10-C11-C12 131° | 3.32 |

## CC(=O)O/C=C/C=C\C=C/C1CCC1

| conformer | shape | relative energy (kcal/mol) |
| --- | --- | --- |
| 1 | C1-C2-O4-C5 180°; C2-O4-C5-C6 -180°; C5-C6-C7-C8 180°; C7-C8-C9-C10 -180°; C9-C10-C11-C12 -129° | 0.00 |
| 2 | C1-C2-O4-C5 179°; C2-O4-C5-C6 177°; C5-C6-C7-C8 174°; C7-C8-C9-C10 -53°; C9-C10-C11-C12 125° | 1.63 |
| 3 | C1-C2-O4-C5 178°; C2-O4-C5-C6 178°; C5-C6-C7-C8 -175°; C7-C8-C9-C10 53°; C9-C10-C11-C12 132° | 1.64 |
| 4 | C1-C2-O4-C5 -180°; C2-O4-C5-C6 180°; C5-C6-C7-C8 -180°; C7-C8-C9-C10 -180°; C9-C10-C11-C12 -179° | 1.74 |

## CC(=O)O/C=C/C=C/C=C/CC#N

| conformer | shape | relative energy (kcal/mol) |
| --- | --- | --- |
| 1 | C1-C2-O4-C5 -180°; C2-O4-C5-C6 -178°; C5-C6-C7-C8 -180°; C7-C8-C9-C10 -180°; C9-C10-C11-C12 123° | 0.00 |
| 2 | C1-C2-O4-C5 180°; C2-O4-C5-C6 -179°; C5-C6-C7-C8 -179°; C7-C8-C9-C10 31°; C9-C10-C11-C12 -1° | 2.39 |
| 3 | C1-C2-O4-C5 180°; C2-O4-C5-C6 0°; C5-C6-C7-C8 180°; C7-C8-C9-C10 180°; C9-C10-C11-C12 0° | 2.45 |
| 4 | C1-C2-O4-C5 179°; C2-O4-C5-C6 177°; C5-C6-C7-C8 178°; C7-C8-C9-C10 -32°; C9-C10-C11-C12 121° | 3.14 |
| 5 | C1-C2-O4-C5 179°; C2-O4-C5-C6 -11°; C5-C6-C7-C8 179°; C7-C8-C9-C10 179°; C9-C10-C11-C12 122° | 3.31 |

## CC(=O)O/C=C/C=C\C=C\CC#N

| conformer | shape | relative energy (kcal/mol) |
| --- | --- | --- |
| 1 | C1-C2-O4-C5 180°; C2-O4-C5-C6 180°; C5-C6-C7-C8 -180°; C7-C8-C9-C10 -180°; C9-C10-C11-C12 0° | 0.00 |
| 2 | C1-C2-O4-C5 180°; C2-O4-C5-C6 179°; C5-C6-C7-C8 180°; C7-C8-C9-C10 180°; C9-C10-C11-C12 123° | 1.04 |
| 3 | C1-C2-O4-C5 -175°; C2-O4-C5-C6 -171°; C5-C6-C7-C8 43°; C7-C8-C9-C10 -174°; C9-C10-C11-C12 0° | 3.30 |
| 4 | C1-C2-O4-C5 178°; C2-O4-C5-C6 -22°; C5-C6-C7-C8 178°; C7-C8-C9-C10 180°; C9-C10-C11-C12 -2° | 3.81 |
| 5 | C1-C2-O4-C5 -180°; C2-O4-C5-C6 7°; C5-C6-C7-C8 -179°; C7-C8-C9-C10 180°; C9-C10-C11-C12 123° | 3.89 |